**Calculated enthalpies of isomers (isolated molecules, 298.15 K)**

C6H11NO2 (±0.008 eV)

isomer: enthalpy above the lowest of these (eV)
O=C[C@@H]1CCC[C@@H](O)N1: 0.000
O=C[C@@H]1CCC[C@H](O)N1: 0.049

C9H11NO (±0.009 eV)

C=C/C=C/C=C/C=C/C(N)=O: 0.000
C=C/C=C/C=C/C=C\C(N)=O: 0.060
C=C/C=C/C=C\C=C\C(N)=O: 0.061
C=C/C=C/C=C\C=C/C(N)=O: 0.155

C5H10SSi (±0.014 eV)

C=CCC(=S)C[SiH3]: 0.000
CS/C=C/C=C/[SiH3]: 0.033
C#CC[SiH2]CSC: 0.419
C#CCCSC[SiH3]: 0.831

C8H16 (±0.008 eV)

CCC/C=C/CCC: 0.000
CCC/C=C\CCC: 0.046

C8H9N7 (±0.03 eV)

Nc1cnc(CNc2ncncn2)cn1: 0.000
NCc1cnc(/N=C/c2nc[nH]n2)nc1: 1.312

C7H8O3 (±0.009 eV)

OC(O)/C=C/c1ccco1: 0.000
OC(O)/C=C\c1ccco1: 0.085

C15H15FO (±0.012 eV)

CC(=O)C[C@H]1C=C[C@H](c2ccc(F)cc2)C=C1: 0.000
CC(=O)C[C@H]1C=C[C@@H](c2ccc(F)cc2)C=C1: 0.002

C7H7N3O3 (±0.01 eV)

CC(=O)N[C@@H]1C(=O)NC(=O)[C@H]1C#N: 0.000
CC(=O)N[C@@H]1C(=O)NC(=O)[C@@H]1C#N: 0.050